# Calculated bond dissociation enthalpies of O=Cc1cccc(CCCc2ccccc2)c1 (gas phase, 298.15 K, machine-learned potential, ±0.6 kcal/mol)

bond: radicals formed; bond dissociation enthalpy (kcal/mol)
C-C: [CH]=O + [c]1cccc(CCCc2ccccc2)c1; 99.4
C-C: O=Cc1c[c]ccc1 + [CH2]CCc1ccccc1; 104.4
C-C: [CH2]c1cccc(C=O)c1 + [CH2]Cc1ccccc1; 79.2
C-C: [CH2]Cc1cccc(C=O)c1 + [CH2]c1ccccc1; 79.0
C-C: [CH2]CCc1cccc(C=O)c1 + [c]1ccccc1; 103.8
C-H: O=[C]c1cccc(CCCc2ccccc2)c1 + [H]; 90.9
C-H: O=Cc1[c]ccc(CCCc2ccccc2)c1 + [H]; 113.6
C-H: O=Cc1c[c]cc(CCCc2ccccc2)c1 + [H]; 112.8
C-H: O=Cc1cc[c]c(CCCc2ccccc2)c1 + [H]; 112.4
C-H: O=Cc1cccc([CH]CCc2ccccc2)c1 + [H]; 88.7
C-H: O=Cc1cccc(C[CH]Cc2ccccc2)c1 + [H]; 98.7
C-H: O=Cc1cccc(CC[CH]c2ccccc2)c1 + [H]; 87.7
C-H: O=Cc1cccc(CCCc2[c]cccc2)c1 + [H]; 112.0
C-H: O=Cc1cccc(CCCc2c[c]ccc2)c1 + [H]; 112.4
C-H: O=Cc1cccc(CCCc2cc[c]cc2)c1 + [H]; 112.9
C-H: O=Cc1[c]c(CCCc2ccccc2)ccc1 + [H]; 113.2